Effects of one substituent, computed (gas phase, 298.15 K, machine-learned potential, ±2 kJ/mol)

Bond dissociation enthalpy

substituent	molecule	product	bond dissociation enthalpy (kJ/mol)
acetoxy	CC(=O)OCSCCc1ccccc1	CC(=O)OCS[CH]Cc1ccccc1 + [H]	385.7
amino	NCSCCc1ccccc1	NCS[CH]Cc1ccccc1 + [H]	386.9
tert-butyl	CC(C)(C)CSCCc1ccccc1	CC(C)(C)CS[CH]Cc1ccccc1 + [H]	387.0
hydroxymethyl	OCCSCCc1ccccc1	OCCS[CH]Cc1ccccc1 + [H]	387.8
methoxycarbonyl	COC(=O)CSCCc1ccccc1	COC(=O)CS[CH]Cc1ccccc1 + [H]	388.3
phenyl	c1ccc(CCSCc2ccccc2)cc1	[CH](Cc1ccccc1)SCc1ccccc1 + [H]	392.5
hydroxy	OCSCCc1ccccc1	OCS[CH]Cc1ccccc1 + [H]	397.1
methoxy	COCSCCc1ccccc1	COCS[CH]Cc1ccccc1 + [H]	397.8
ethynyl	C#CCSCCc1ccccc1	C#CCS[CH]Cc1ccccc1 + [H]	398.7
dimethylamino	CN(C)CSCCc1ccccc1	CN(C)CS[CH]Cc1ccccc1 + [H]	399.1
nitro	O=[N+]([O-])CSCCc1ccccc1	O=[N+]([O-])CS[CH]Cc1ccccc1 + [H]	399.7
cyano	N#CCSCCc1ccccc1	N#CCS[CH]Cc1ccccc1 + [H]	403.0

Proton affinity

substituent	molecule	product	proton affinity (kJ/mol)
chloro	FCCSSCCl	FCC[SH+]SCCl	789.7
H	CSSCCF	CS[SH+]CCF	797.5
formyl	O=CCSSCCF	O=CCS[SH+]CCF	802.7
tert-butyl	CC(C)(C)CSSCCF	CC(C)(C)CS[SH+]CCF	817.8
methylsulfonyl	CS(=O)(=O)CSSCCF	CS(=O)(=O)CS[SH+]CCF	818.2
acetyl	CC(=O)CSSCCF	CC(=O)CS[SH+]CCF	828.5

substituent	molecule	product	proton affinity (kJ/mol)
fluoro	O=C(NCCc1ccccc1)c1cccc(F)c1	[OH+]=C(NCCc1ccccc1)c1cccc(F)c1	912.5
chloro	O=C(NCCc1ccccc1)c1cccc(Cl)c1	[OH+]=C(NCCc1ccccc1)c1cccc(Cl)c1	913.9
bromo	O=C(NCCc1ccccc1)c1cccc(Br)c1	[OH+]=C(NCCc1ccccc1)c1cccc(Br)c1	914.4
mercapto	O=C(NCCc1ccccc1)c1cccc(S)c1	[OH+]=C(NCCc1ccccc1)c1cccc(S)c1	923.0
H	O=C(NCCc1ccccc1)c1ccccc1	[OH+]=C(NCCc1ccccc1)c1ccccc1	926.9
hydroxy	O=C(NCCc1ccccc1)c1cccc(O)c1	Oc1cccc(C(=[OH+])NCCc2ccccc2)c1	928.4
methyl	Cc1cccc(C(=O)NCCc2ccccc2)c1	Cc1cccc(C(=[OH+])NCCc2ccccc2)c1	933.9
amino	Nc1cccc(C(=O)NCCc2ccccc2)c1	Nc1cccc(C(=[OH+])NCCc2ccccc2)c1	939.4